Computed electron affinities of radicals (isolated molecules, 298.15 K, ±1.8 kJ/mol):

radical: anion | electron affinity (kJ/mol)
- N#C[C](CCl)N=O: N#C[C-](CCl)N=O | 289